## Conformers, calculated (gas phase, atoms numbered as in the SMILES, hydrogens last, ±0.4 kJ/mol)

### C#CO[C@@](CC)(c1ccc(/C=C(\C#N)C=C)cn1)[Si](C)(C)CC

| conformer | shape | ΔE (kJ/mol) |
| --- | --- | --- |
| 1 | C2-O3-C4-C5 173°; O3-C4-C5-C6 57°; O3-C4-C7-C8 -8°; C9-C10-C11-C12 -1°; C11-C12-C15-C16 -180° | 0.0 |
| 2 | C2-O3-C4-C5 40°; O3-C4-C5-C6 57°; O3-C4-C7-C8 8°; C9-C10-C11-C12 1°; C11-C12-C15-C16 -180° | 0.5 |
| 3 | C2-O3-C4-C5 173°; O3-C4-C5-C6 57°; O3-C4-C7-C8 -9°; C9-C10-C11-C12 2°; C11-C12-C15-C16 180° | 2.4 |
| 4 | C2-O3-C4-C5 40°; O3-C4-C5-C6 57°; O3-C4-C7-C8 10°; C9-C10-C11-C12 -166°; C11-C12-C15-C16 -180° | 3.5 |
| 5 | C2-O3-C4-C5 179°; O3-C4-C5-C6 -57°; O3-C4-C7-C8 -10°; C9-C10-C11-C12 -2°; C11-C12-C15-C16 180° | 7.2 |

### N#CNC(=O)NB(O)O

| conformer | shape | ΔE (kJ/mol) |
| --- | --- | --- |
| 1 | C2-N3-C4-O5 180°; N3-C4-N6-B7 180°; C4-N6-B7-O8 -180°; N6-B7-O8-H12 180°; N6-B7-O9-H13 0°; hydrogen bond O9-H···O5 1.91 Å | 0.0 |
| 2 | C2-N3-C4-O5 -179°; N3-C4-N6-B7 -180°; C4-N6-B7-O8 180°; N6-B7-O8-H12 0°; N6-B7-O9-H13 0°; hydrogen bond O9-H···O5 1.91 Å | 17.5 |
| 3 | C2-N3-C4-O5 -1°; N3-C4-N6-B7 -1°; C4-N6-B7-O8 -179°; N6-B7-O8-H12 0°; N6-B7-O9-H13 -180°; hydrogen bond N3-H···O9 1.91 Å | 23.7 |

### C#CN(O)c1cc(CNC)nn1[C@@H](C(=O)O)C(=O)c1nnon1

| conformer | shape | ΔE (kJ/mol) |
| --- | --- | --- |
| 1 | C2-N3-O4-H25 -108°; C2-N3-C5-C6 -15°; C6-C7-C8-N9 141°; C7-C8-N9-C10 -59°; N11-N12-C13-C14 22°; hydrogen bond O4-H···O18 2.09 Å; hydrogen bond O16-H···N11 1.68 Å | 0.0 |
| 2 | C2-N3-O4-H25 149°; C2-N3-C5-C6 46°; C6-C7-C8-N9 -47°; C7-C8-N9-C10 -179°; N11-N12-C13-C14 104°; hydrogen bond O4-H···O15 1.93 Å | 0.2 |
| 3 | C2-N3-O4-H25 139°; C2-N3-C5-C6 63°; C6-C7-C8-N9 40°; C7-C8-N9-C10 -179°; N11-N12-C13-C14 19°; hydrogen bond O4-H···O18 2.06 Å; hydrogen bond O16-H···N11 1.69 Å | 5.4 |
| 4 | C2-N3-O4-H25 -146°; C2-N3-C5-C6 -57°; C6-C7-C8-N9 49°; C7-C8-N9-C10 179°; N11-N12-C13-C14 129°; hydrogen bond O4-H···O18 2.04 Å | 5.6 |
| 5 | C2-N3-O4-H25 119°; C2-N3-C5-C6 113°; C6-C7-C8-N9 74°; C7-C8-N9-C10 60°; N11-N12-C13-C14 -7°; hydrogen bond O16-H···N11 1.66 Å | 9.5 |

### CC(C)(C)/C=C/O

| conformer | shape | ΔE (kJ/mol) |
| --- | --- | --- |
| 1 | C1-C2-C5-C6 0°; C5-C6-O7-H19 0° | 0.0 |
| 2 | C1-C2-C5-C6 120°; C5-C6-O7-H19 -179° | 5.2 |

### CC(C)(C)/C=C\O

| conformer | shape | ΔE (kJ/mol) |
| --- | --- | --- |
| 1 | C1-C2-C5-C6 -180°; C5-C6-O7-H19 180° | 0.0 |
| 2 | C1-C2-C5-C6 61°; C5-C6-O7-H19 0° | 0.3 |
| 3 | C1-C2-C5-C6 0°; C5-C6-O7-H19 -179° | 3.6 |

### C=C(C=O)CO/C=C\[S@@](C)=O

| conformer | shape | ΔE (kJ/mol) |
| --- | --- | --- |
| 1 | C1-C2-C3-O4 -180°; C1-C2-C5-O6 -7°; C2-C5-O6-C7 -79°; C5-O6-C7-C8 158°; C7-C8-S9-C10 81° | 0.0 |
| 2 | C1-C2-C3-O4 179°; C1-C2-C5-O6 7°; C2-C5-O6-C7 77°; C5-O6-C7-C8 -2°; C7-C8-S9-C10 132° | 2.9 |
| 3 | C1-C2-C3-O4 180°; C1-C2-C5-O6 4°; C2-C5-O6-C7 180°; C5-O6-C7-C8 170°; C7-C8-S9-C10 83° | 3.2 |
| 4 | C1-C2-C3-O4 -179°; C1-C2-C5-O6 1°; C2-C5-O6-C7 81°; C5-O6-C7-C8 -180°; C7-C8-S9-C10 75° | 4.6 |
| 5 | C1-C2-C3-O4 -178°; C1-C2-C5-O6 -88°; C2-C5-O6-C7 -77°; C5-O6-C7-C8 163°; C7-C8-S9-C10 84° | 6.0 |